**Reaction enthalpies from bond strengths, computed (isolated molecules, 298.15 K, bond dissociation enthalpies in kcal/mol, machine-learned potential, ±0.5 kcal/mol)**

C=NC(=O)CSC + OO → CSCO + C=NC(=O)O; broken C-C in C=NC(=O)CSC 62.8, O-O in OO 50.1; formed C-O in CSCO 88.1, C-O in C=NC(=O)O 90.5; ΔH 112.9 - 178.6 = -65.7 kcal/mol

CC(=O)C=NC(C)=O + O → CC(=O)C=NO + CC=O; broken N-C in CC(=O)C=NC(C)=O 74.9, O-H in O 118.6; formed N-O in CC(=O)C=NO 62.7, C-H in CC=O 89.1; ΔH 193.5 - 151.8 = 41.7 kcal/mol

CC(=O)N=CC(C)(C)C + S → CS + CC(=O)N=CC(C)C; broken C-C in CC(=O)N=CC(C)(C)C 73.1, S-H in S 90.9; formed C-S in CS 74.4, C-H in CC(=O)N=CC(C)C 82.5; ΔH 164.0 - 156.9 = 7.1 kcal/mol

CC(=O)N=CC1CC1 + [H][H] → O=CN=CC1CC1 + C; broken C-C in CC(=O)N=CC1CC1 74.1, H-H in [H][H] 104.1; formed C-H in O=CN=CC1CC1 78.5, C-H in C 104.7; ΔH 178.2 - 183.2 = -5.0 kcal/mol